**Calculated enthalpies of isomers (gas phase, 298.15 K)**

**C6H11N3O (±0.5 kcal/mol)**

isomer: relative enthalpy (kcal/mol)
CON1CCN(C#N)CC1: 67.5
C#C[C@H](N)C(=O)NCCN: 42.8
C#CCNC(=O)NCCN: 36.8
N#C[C@H]1CN(CN)CCO1: 32.7
N#CN1CCO[C@H](CN)C1: 32.3
N#CN1CCN(CO)CC1: 31.6
CN(C)COC(=N)CC#N: 28.0
CCCNC(=O)NCC#N: 0.0

**C8H13NO2 (±0.2 kcal/mol)**

C=C(C)[C@H](O)[C@@H](O)CCC#N: 0.4
C=C(C)[C@H](O)[C@H](O)CCC#N: 0.0

**C9H12OSi (±0.2 kcal/mol)**

COc1cccc(/C=C\[SiH3])c1: 2.0
COc1cccc(/C=C/[SiH3])c1: 0.0

**C7H12O4 (±0.2 kcal/mol)**

COCC(=O)C[C@H](O)[C@H]1CO1: 0.0
COCC(=O)C[C@H](O)[C@@H]1CO1: 0.0

**C6H11PS (±0.18 kcal/mol)**

C=C(/C=C\S)P(C)C: 1.4
C=C(/C=C/S)P(C)C: 0.0

**C13H20N4O3S (±0.3 kcal/mol)**

CN[C@H]([C@@](C)(C#N)c1cccc(CN)c1CO)S(N)(=O)=O: 5.2
CN[C@H]([C@](C)(C#N)c1cccc(CN)c1CO)S(N)(=O)=O: 0.0